Reaction energies (computed, isolated molecules, 298.15 K, machine-learned potential, ±0.6 kcal/mol)

| reaction | heat of reaction (kcal/mol) | ΔG (kcal/mol) |
| --- | --- | --- |
| O=C(O)COC(F)Cl + Cl (hydrogen chloride) = O=C(O)COCF + ClCl (chlorine) | 29.8 | 29.2 |
| O=COCC(=O)O + [H][H] (hydrogen) = O=C(O)COCO | -4.1 | 4.7 |
| ON=CCOCC(F)(F)F + O (water) = O=CCOCC(F)(F)F + NO (hydroxylamine) | 13.9 | 12.5 |